# Bonds broken and formed (computed, gas phase, 298.15 K, bond dissociation enthalpies in kcal/mol, ±0.6 kcal/mol)

CC(C)c1cc(C(F)(F)F)no1 + ClCl (chlorine) → CC(C)(Cl)c1cc(C(F)(F)F)no1 + Cl (hydrogen chloride): ΔH -30.1 kcal/mol
  broken: C-H in CC(C)c1cc(C(F)(F)F)no1 84.2, Cl-Cl in ClCl (chlorine) 57.8
  formed: C-Cl in CC(C)(Cl)c1cc(C(F)(F)F)no1 69.1, H-Cl in Cl (hydrogen chloride) 103.0